# Conformers, calculated (isolated molecules, atoms numbered as in the SMILES, hydrogens last, ±0.1 kcal/mol)

## COC(=O)CC(=N)OCC(F)(F)F

conformer: shape, ΔE (kcal/mol)
1: C1-O2-C3-O4 0°; O2-C3-C5-C6 179°; C3-C5-C6-N7 0°; C5-C6-O8-C9 180°; C6-O8-C9-C10 180°; hydrogen bond N7-H···O4 2.05 Å, 0.00
2: C1-O2-C3-O4 0°; O2-C3-C5-C6 176°; C3-C5-C6-N7 4°; C5-C6-O8-C9 -175°; C6-O8-C9-C10 104°; hydrogen bond N7-H···O4 2.04 Å, 0.88
3: C1-O2-C3-O4 0°; O2-C3-C5-C6 -166°; C3-C5-C6-N7 -105°; C5-C6-O8-C9 -175°; C6-O8-C9-C10 180°, 1.65
4: C1-O2-C3-O4 0°; O2-C3-C5-C6 -154°; C3-C5-C6-N7 -110°; C5-C6-O8-C9 -176°; C6-O8-C9-C10 180°, 1.66
5: C1-O2-C3-O4 2°; O2-C3-C5-C6 40°; C3-C5-C6-N7 -122°; C5-C6-O8-C9 -178°; C6-O8-C9-C10 174°, 1.83

## OCCN(O)c1n[nH]c(F)n1

1: H12-O1-C2-C3 -48°; O1-C2-C3-N4 61°; C2-C3-N4-O5 75°; C3-N4-O5-H17 -150°; C3-N4-C6-N7 18°, 0.00
2: H12-O1-C2-C3 -55°; O1-C2-C3-N4 78°; C2-C3-N4-O5 -52°; C3-N4-O5-H17 -139°; C3-N4-C6-N7 20°; hydrogen bond O1-H···O5 2.09 Å, 0.67
3: H12-O1-C2-C3 -48°; O1-C2-C3-N4 76°; C2-C3-N4-O5 -69°; C3-N4-O5-H17 164°; C3-N4-C6-N7 146°; hydrogen bond O1-H···O5 2.07 Å, 0.71
4: H12-O1-C2-C3 52°; O1-C2-C3-N4 -100°; C2-C3-N4-O5 -65°; C3-N4-O5-H17 -134°; C3-N4-C6-N7 12°; hydrogen bond O1-H···N7 2.01 Å, 1.09
5: H12-O1-C2-C3 57°; O1-C2-C3-N4 -93°; C2-C3-N4-O5 -158°; C3-N4-O5-H17 139°; C3-N4-C6-N7 147°; hydrogen bond O1-H···N11 1.94 Å, 1.60